Calculated electron affinities of radicals (isolated molecules, 298.15 K, from a machine-learned potential, ±0.02 eV)

radical: anion; electron affinity (eV)
CN1CC[C](C=O)CC1: CN1CC[C-](C=O)CC1; 1.678